# Calculated bond dissociation enthalpies (isolated molecules, 298.15 K, ±2 kJ/mol)

## COCCC(N)c1cccs1

| bond | radicals formed | bond dissociation enthalpy (kJ/mol) |
| --- | --- | --- |
| C-O | [CH3] + NC(CC[O])c1cccs1 | 349.5 |
| C-O | C[O] + [CH2]CC(N)c1cccs1 | 360.0 |
| C-C | [CH2]OC + [CH2]C(N)c1cccs1 | 368.4 |
| C-C | [CH2]COC + N[CH]c1cccs1 | 296.9 |
| C-N | COCC[CH]c1cccs1 + [NH2] | 302.0 |
| C-C | COCC[CH]N + [c]1cccs1 | 420.2 |
| C-H | [CH2]OCCC(N)c1cccs1 + [H] | 403.0 |
| C-H | CO[CH]CC(N)c1cccs1 + [H] | 398.5 |
| C-H | COC[CH]C(N)c1cccs1 + [H] | 423.3 |
| C-H | COCC[C](N)c1cccs1 + [H] | 322.8 |
| N-H | COCCC([NH])c1cccs1 + [H] | 420.4 |
| C-H | COCCC(N)c1[c]ccs1 + [H] | 481.4 |
| C-H | COCCC(N)c1c[c]cs1 + [H] | 481.8 |
| C-H | COCCC(N)c1cc[c]s1 + [H] | 487.9 |

## COc1ccc(C(C)N)cc1

| bond | radicals formed | bond dissociation enthalpy (kJ/mol) |
| --- | --- | --- |
| C-O | [CH3] + CC(N)c1ccc([O])cc1 | 266.3 |
| C-O | C[O] + CC(N)c1cc[c]cc1 | 425.1 |
| C-C | COc1cc[c]cc1 + C[CH]N | 403.6 |
| C-C | COc1ccc([CH]N)cc1 + [CH3] | 303.2 |
| C-N | C[CH]c1ccc(OC)cc1 + [NH2] | 310.3 |
| C-H | [CH2]Oc1ccc(C(C)N)cc1 + [H] | 407.3 |
| C-H | COc1[c]cc(C(C)N)cc1 + [H] | 470.6 |
| C-H | COc1c[c]c(C(C)N)cc1 + [H] | 469.7 |
| C-H | COc1ccc([C](C)N)cc1 + [H] | 341.5 |
| C-H | [CH2]C(N)c1ccc(OC)cc1 + [H] | 427.4 |
| N-H | COc1ccc(C(C)[NH])cc1 + [H] | 421.9 |

## COc1ccc(C(N)CCCl)cc1

| bond | radicals formed | bond dissociation enthalpy (kJ/mol) |
| --- | --- | --- |
| C-O | [CH3] + NC(CCCl)c1ccc([O])cc1 | 269.1 |
| C-O | C[O] + NC(CCCl)c1cc[c]cc1 | 425.7 |
| C-C | COc1cc[c]cc1 + N[CH]CCCl | 406.5 |
| C-N | COc1ccc([CH]CCCl)cc1 + [NH2] | 314.4 |
| C-C | COc1ccc([CH]N)cc1 + [CH2]CCl | 305.4 |
| C-C | [CH2]C(N)c1ccc(OC)cc1 + [CH2]Cl | 378.0 |
| C-Cl | [CH2]CC(N)c1ccc(OC)cc1 + [Cl] | 357.9 |
| C-H | [CH2]Oc1ccc(C(N)CCCl)cc1 + [H] | 407.9 |
| C-H | COc1[c]cc(C(N)CCCl)cc1 + [H] | 473.1 |
| C-H | COc1c[c]c(C(N)CCCl)cc1 + [H] | 470.9 |
| C-H | COc1ccc([C](N)CCCl)cc1 + [H] | 344.2 |
| N-H | COc1ccc(C([NH])CCCl)cc1 + [H] | 421.1 |
| C-H | COc1ccc(C(N)[CH]CCl)cc1 + [H] | 417.8 |
| C-H | COc1ccc(C(N)C[CH]Cl)cc1 + [H] | 407.8 |

## COc1ccc(CC(N)c2ccco2)cc1

| bond | radicals formed | bond dissociation enthalpy (kJ/mol) |
| --- | --- | --- |
| C-O | [CH3] + NC(Cc1ccc([O])cc1)c1ccco1 | 268.1 |
| C-O | C[O] + NC(Cc1cc[c]cc1)c1ccco1 | 425.4 |
| C-C | COc1cc[c]cc1 + [CH2]C(N)c1ccco1 | 443.2 |
| C-C | [CH2]c1ccc(OC)cc1 + N[CH]c1ccco1 | 246.2 |
| C-N | COc1ccc(C[CH]c2ccco2)cc1 + [NH2] | 305.2 |
| C-C | COc1ccc(C[CH]N)cc1 + [c]1ccco1 | 442.0 |
| C-H | [CH2]Oc1ccc(CC(N)c2ccco2)cc1 + [H] | 409.9 |
| C-H | COc1[c]cc(CC(N)c2ccco2)cc1 + [H] | 470.3 |
| C-H | COc1c[c]c(CC(N)c2ccco2)cc1 + [H] | 474.0 |
| C-H | COc1ccc([CH]C(N)c2ccco2)cc1 + [H] | 379.0 |
| C-H | COc1ccc(C[C](N)c2ccco2)cc1 + [H] | 329.1 |
| N-H | COc1ccc(CC([NH])c2ccco2)cc1 + [H] | 425.2 |
| C-H | COc1ccc(CC(N)c2[c]cco2)cc1 + [H] | 501.3 |
| C-H | COc1ccc(CC(N)c2c[c]co2)cc1 + [H] | 500.9 |
| C-H | COc1ccc(CC(N)c2cc[c]o2)cc1 + [H] | 502.3 |